Enthalpies of homolysis, calculated (gas phase, 298.15 K, machine-learned potential, ±2 kJ/mol):

**Nc1ncco1**

bond: radicals formed; enthalpy of homolysis (kJ/mol)
C-N: amino radical, [NH2] + [c]1ncco1; 482
N-H: [NH]c1ncco1 + hydrogen atom, [H]; 371
C-H: Nc1n[c]co1 + hydrogen atom, [H]; 497
C-H: Nc1nc[c]o1 + hydrogen atom, [H]; 510

**O=C(O)c1coc(-c2ccccc2)n1**

C-O: O=[C]c1coc(-c2ccccc2)n1 + hydroxyl radical, [OH]; 461
C-C: O=[C]O + [c]1coc(-c2ccccc2)n1; 468
C-C: O=C(O)c1co[c]n1 + phenyl radical, [c]1ccccc1; 542
O-H: [O]C(=O)c1coc(-c2ccccc2)n1 + hydrogen atom, [H]; 465
C-H: O=C(O)c1[c]oc(-c2ccccc2)n1 + hydrogen atom, [H]; 515
C-H: O=C(O)c1coc(-c2[c]cccc2)n1 + hydrogen atom, [H]; 477
C-H: O=C(O)c1coc(-c2c[c]ccc2)n1 + hydrogen atom, [H]; 474
C-H: O=C(O)c1coc(-c2cc[c]cc2)n1 + hydrogen atom, [H]; 474

**O=C(O)c1coc(C(F)(F)F)n1**

C-O: O=[C]c1coc(C(F)(F)F)n1 + hydroxyl radical, [OH]; 460
C-C: O=[C]O + FC(F)(F)c1n[c]co1; 463
C-C: O=C(O)c1co[c]n1 + F[C](F)F; 462
C-F: O=C(O)c1coc([C](F)F)n1 + fluorine atom, [F]; 494
O-H: [O]C(=O)c1coc(C(F)(F)F)n1 + hydrogen atom, [H]; 466
C-H: O=C(O)c1[c]oc(C(F)(F)F)n1 + hydrogen atom, [H]; 516